**Electron affinities of radicals (computed, gas phase, 298.15 K, from a machine-learned potential, ±1.8 kJ/mol)**

| radical | anion | electron affinity (kJ/mol) |
| --- | --- | --- |
| CC[CH]C(=O)N=[N+]=[N-] | CC[CH-]C(=O)N=[N+]=[N-] | 210 |
| [CH2]C(=O)N=[N+]=[N-] | [CH2-]C(=O)N=[N+]=[N-] | 226 |